## Computed proton affinities (isolated molecules, 298.15 K, ±0.5 kcal/mol)

### NCCC(=O)C=CCC1CC1

ion formed: atom | proton affinity (kcal/mol)
[NH3+]CCC(=O)C=CCC1CC1: N | 229.8

### NCCC(=O)C=CCC=O

[NH3+]CCC(=O)C=CCC=O: N | 230.5

### NCCC(=O)C=CCCc1ccccc1

[NH3+]CCC(=O)C=CCCc1ccccc1: N | 230.6

### NCCC(=O)C=CCF

[NH3+]CCC(=O)C=CCF: N | 226.8

### NCCC(=O)C=CCS

[NH3+]CCC(=O)C=CCS: N | 227.4

### NCCC(=O)C=CC[N+](=O)[O-]

[NH3+]CCC(=O)C=CC[N+](=O)[O-]: N | 225.7